Geometry (calculated, isolated molecules, Å, at the energy minimum)

CC(=O)NCNCOC(C)=O, C6H12N2O3:

23
CC(=O)NCNCOC(C)=O
H -1.536 -1.863 -0.158
H -0.350 0.124 -1.288
O -2.945 -0.227 1.250
H -3.020 2.372 2.115
H -1.697 2.803 1.018
H 3.832 -1.319 -0.809
C -2.537 2.129 1.171
N -0.791 0.436 1.209
H -0.148 1.169 0.964
H -3.267 2.268 0.378
O 1.263 -1.119 -1.522
H 0.762 -0.897 1.340
N -0.555 -1.627 -0.098
H -0.631 -1.420 -2.140
O 1.700 0.798 -0.416
C -0.306 -0.928 1.149
C -0.150 -0.949 -1.289
H 3.595 -0.711 -2.439
C 3.504 -0.457 -1.387
C -2.127 0.679 1.206
H -0.789 -1.501 1.936
H 4.118 0.402 -1.142
C 2.075 -0.163 -1.047

Rotational constants (GHz): 2.291, 0.585, 0.521

CC(=O)NCNC[N+](=O)[O-], C4H9N3O3:

19
CC(=O)NCNC[N+](=O)[O-]
O -0.975 0.134 -1.997
C 0.145 -1.592 -0.243
N 1.420 -0.996 -0.585
O 1.179 1.784 0.265
H -2.825 1.706 -1.184
H -2.944 0.945 0.422
H 0.288 -2.265 0.601
H -1.654 2.107 0.081
H 2.237 -1.022 1.320
O 1.026 0.823 2.205
N 1.382 0.862 1.035
N -0.904 -0.654 0.109
C -1.344 0.227 -0.838
H 3.066 0.032 0.122
C 2.115 -0.364 0.465
H -0.186 -2.164 -1.104
C -2.263 1.309 -0.345
H -1.095 -0.460 1.076
H 1.331 -0.412 -1.406

Rotational constants (GHz): 1.873, 1.137, 0.914